# Computed geometry (isolated molecules, Å, at the energy minimum)

42
C11H24NO3PS2
H 3.4890 1.3930 -0.2011
C 0.4211 0.7368 -1.3776
C 1.6990 2.5859 -0.2892
C -2.8707 0.0097 2.2169
O 0.8285 -0.2300 -3.7934
H 0.7746 -0.4134 4.1683
H -0.5004 -2.0347 -2.1185
H 0.1346 -2.0539 1.6250
H -2.3539 -2.8502 -0.6643
C 1.4759 -0.2943 3.3449
C -2.9961 -2.1589 -1.2096
O -1.2028 1.1500 -3.3789
H 0.4578 2.7880 -2.0522
H 0.8954 -1.2588 -0.6542
C -1.1835 -1.2929 -2.5310
H -2.3750 0.9696 2.3380
H -1.5265 -1.6492 -3.5119
H -3.8060 -1.8649 -0.5460
H 1.8852 -1.2822 3.1008
P 0.5320 0.3748 1.8919
H 2.2637 3.5008 -0.4696
H 0.8701 2.8463 0.3719
C -0.4712 -1.1460 1.5643
H 2.2189 -0.4133 -1.4378
H -0.9204 -1.0902 0.5715
H 2.9216 1.9626 1.3647
S -0.2473 0.1726 -2.9316
O 2.4931 0.5861 3.7948
H -2.8297 -0.2765 -1.9928
H 2.5991 -0.5296 0.9671
H -3.1466 -0.1346 1.1738
H -0.4578 0.8898 -0.7461
H 3.2045 0.5787 3.1519
C 1.3703 -0.2843 -0.7609
C 1.1419 2.0645 -1.6115
H 1.9542 1.8984 -2.3236
N -2.2245 -0.9776 -1.5822
C 2.5925 1.5597 0.4044
S -1.8077 -1.3364 2.7694
C 1.8811 0.2110 0.5970
H -3.4204 -2.6886 -2.0695
H -3.7636 -0.0176 2.8368
SMILES: CNCS(=O)(=O)[C@@H]1CCC[C@@H]([P@](CO)CSC)C1

19
C4H8N4O2S
O -0.2022 -2.1350 1.8070
H 1.3353 0.2313 -2.5631
H 0.7469 0.0562 3.6387
N 0.7850 2.0400 2.8381
H -0.4170 1.7419 0.0088
H 0.2864 -1.0009 -3.2813
N -0.1209 1.5962 0.9628
H -0.1126 -2.2039 -0.9771
S -0.6883 -1.0860 0.9701
H -1.3928 -0.2732 -1.6074
O -2.0885 -0.9293 0.7146
C 0.0997 -1.1872 -0.6227
H 1.1732 -1.0831 -0.4675
C 0.2985 -0.0514 -2.7373
C 0.5206 0.7082 2.8162
N -0.4033 -0.1166 -1.4568
C -0.0616 0.4106 1.6092
N 0.4043 2.5696 1.7052
H -0.1626 0.7126 -3.3576
SMILES: CNCS(=O)(=O)c1cnn[nH]1